Relaxed molecules, computed positions (Å). Atoms in the order of the SMILES, hydrogens last

atom x y z
C1 1.53 1.12 -1.18
Si2 0.98 -0.25 -0.04
C3 1.79 -1.86 -0.52
C4 1.42 0.19 1.73
C5 -0.87 -0.45 -0.17
C6 -1.75 0.54 0.09
C7 -3.19 0.36 -0.02
N8 -4.00 1.32 0.24
H9 1.27 0.90 -2.21
H10 2.61 1.27 -1.12
H11 1.05 2.07 -0.91
H12 1.46 -2.68 0.13
H13 2.87 -1.79 -0.45
H14 1.53 -2.13 -1.55
H15 2.49 0.32 1.85
H16 0.93 1.12 2.03
H17 1.10 -0.59 2.42
H18 -1.30 -1.40 -0.48
H19 -1.43 1.53 0.40
H20 -3.53 -0.63 -0.34
H21 -4.96 1.03 0.11

Bonds of each atom but hydrogen, with their lengths:
C1: Si2 1.87, H9 1.08, H10 1.09, H11 1.10
Si2: C1 1.87, C3 1.87, C4 1.88, C5 1.87
C3: Si2 1.87, H12 1.10, H13 1.08, H14 1.10
C4: Si2 1.88, H15 1.08, H16 1.09, H17 1.09
C5: Si2 1.87, C6 1.35, H18 1.09
C6: C5 1.35, C7 1.46, H19 1.09
C7: C6 1.46, N8 1.28, H20 1.09
N8: C7 1.28, H21 1.01

Double bonds: C5=C6, C7=N8

C5=C6 E: Si2 and C7 on opposite sides

SMILES: C[Si](C)(C)/C=C/C=N

---

atom x y z
C1 1.74 -1.63 1.63
C2 0.46 -1.46 1.94
C3 -0.28 -0.16 1.79
O4 0.48 0.84 1.10
C5 0.49 0.79 -0.25
C6 0.00 -0.17 -1.05
C7 0.04 -0.09 -2.51
C8 0.18 1.11 -3.21
C9 0.24 1.13 -4.60
C10 0.14 -0.06 -5.30
Cl11 0.21 -0.04 -7.03
C12 -0.02 -1.27 -4.64
C13 -0.07 -1.27 -3.25
C14 -0.63 0.40 3.12
C15 -0.11 0.25 4.36
C16 -0.87 1.10 5.23
C17 -1.79 1.70 4.44
O18 -1.67 1.29 3.15
H19 2.33 -0.83 1.22
H20 2.22 -2.59 1.77
H21 -0.12 -2.27 2.35
H22 -1.21 -0.32 1.23
H23 0.98 1.67 -0.64
H24 -0.40 -1.08 -0.62
H25 0.22 2.05 -2.67
H26 0.35 2.06 -5.13
H27 -0.10 -2.19 -5.20
H28 -0.19 -2.22 -2.73
H29 0.72 -0.39 4.62
H30 -0.74 1.25 6.28
H31 -2.57 2.41 4.63

Bonds of each atom but hydrogen, with their lengths:
C1: C2 1.33, H19 1.08, H20 1.08
C2: C1 1.33, C3 1.50, H21 1.08
C3: C2 1.50, O4 1.43, C14 1.48, H22 1.10
O4: C3 1.43, C5 1.35
C5: O4 1.35, C6 1.34, H23 1.08
C6: C5 1.34, C7 1.46, H24 1.08
C7: C6 1.46, C8 1.40, C13 1.40
C8: C7 1.40, C9 1.39, H25 1.08
C9: C8 1.39, C10 1.38, H26 1.08
C10: C9 1.38, Cl11 1.73, C12 1.39
Cl11: C10 1.73
C12: C10 1.39, C13 1.39, H27 1.08
C13: C7 1.40, C12 1.39, H28 1.09
C14: C3 1.48, C15 1.35, O18 1.37
C15: C14 1.35, C16 1.43, H29 1.08
C16: C15 1.43, C17 1.35, H30 1.07
C17: C16 1.35, O18 1.36, H31 1.07
O18: C14 1.37, C17 1.36

Double bonds: C1=C2, C5=C6
Aromatic bonds: C7:C8, C7:C13, C8:C9, C9:C10, C10:C12, C12:C13, C14:C15, C14:O18, C15:C16, C16:C17, C17:O18

C3 [C@H]: H22, O4, C14 anticlockwise seen from C2
C5=C6 E: O4 and C7 on opposite sides

SMILES: C=C[C@H](O/C=C/c1ccc(Cl)cc1)c1ccco1

---

atom x y z
C1 -0.68 2.02 -2.46
N2 0.50 1.35 -1.95
C3 0.35 0.38 -1.14
C4 -0.94 -0.15 -0.60
P5 -1.55 0.87 0.83
C6 -0.32 0.40 2.11
C7 -2.93 -0.22 1.33
N8 1.56 -0.18 -0.69
C9 1.82 -1.33 0.00
C10 3.30 -1.56 0.25
O11 0.98 -2.10 0.43
H12 -0.37 2.85 -3.08
H13 -1.31 2.41 -1.65
H14 -1.29 1.34 -3.07
H15 -0.84 -1.19 -0.30
H16 -1.70 -0.06 -1.38
H17 -0.66 0.80 3.07
H18 0.64 0.86 1.89
H19 -0.19 -0.68 2.19
H20 -3.35 0.14 2.27
H21 -2.60 -1.25 1.47
H22 -3.71 -0.19 0.58
H23 2.35 0.33 -1.05
H24 3.90 -1.28 -0.61
H25 3.61 -0.95 1.10
H26 3.45 -2.60 0.49

Bonds of each atom but hydrogen, with their lengths:
C1: N2 1.45, H12 1.08, H13 1.10, H14 1.10
N2: C1 1.45, C3 1.27
C3: N2 1.27, C4 1.50, N8 1.41
C4: C3 1.50, P5 1.86, H15 1.09, H16 1.09
P5: C4 1.86, C6 1.84, C7 1.83
C6: P5 1.84, H17 1.09, H18 1.09, H19 1.09
C7: P5 1.83, H20 1.09, H21 1.09, H22 1.08
N8: C3 1.41, C9 1.37, H23 1.01
C9: N8 1.37, C10 1.52, O11 1.22
C10: C9 1.52, H24 1.09, H25 1.09, H26 1.08
O11: C9 1.22

Double bonds: N2=C3, C9=O11

N2=C3 E: C1 and N8 on opposite sides

SMILES: C/N=C(\CP(C)C)NC(C)=O

---

atom x y z
C1 -1.34 -2.32 1.46
S2 -0.30 -0.90 1.41
O3 0.73 -1.04 2.39
O4 -1.10 0.29 1.37
C5 0.50 -1.07 -0.23
O6 1.14 -2.29 -0.30
C7 1.49 0.08 -0.37
O8 2.67 -0.16 -0.27
C9 0.97 1.48 -0.56
O10 -0.19 1.40 -1.39
C11 -0.86 2.56 -1.54
F12 -1.29 3.04 -0.38
F13 -0.10 3.51 -2.10
F14 -1.90 2.33 -2.32
H15 -2.10 -2.23 0.69
H16 -1.80 -2.30 2.45
H17 -0.73 -3.20 1.33
H18 -0.30 -1.00 -0.97
H19 2.06 -2.13 -0.05
H20 0.71 1.89 0.41
H21 1.75 2.08 -1.03

Bonds of each atom but hydrogen, with their lengths:
C1: S2 1.76, H15 1.09, H16 1.09, H17 1.08
S2: C1 1.76, O3 1.43, O4 1.43, C5 1.83
O3: S2 1.43
O4: S2 1.43
C5: S2 1.83, O6 1.38, C7 1.52, H18 1.09
O6: C5 1.38, H19 0.97
C7: C5 1.52, O8 1.21, C9 1.51
O8: C7 1.21
C9: C7 1.51, O10 1.43, H20 1.08, H21 1.09
O10: C9 1.43, C11 1.35
C11: O10 1.35, F12 1.33, F13 1.34, F14 1.32
F12: C11 1.33
F13: C11 1.34
F14: C11 1.32

Double bonds: S2=O3, S2=O4, C7=O8

C5 [C@H]: H18, O6, C7 anticlockwise seen from S2

SMILES: CS(=O)(=O)[C@H](O)C(=O)COC(F)(F)F

---

atom x y z
C1 -2.62 0.01 -2.35
C2 -1.72 -0.10 -1.22
C3 -0.99 -0.20 -0.26
C4 -0.08 -0.31 0.87
O5 -0.44 -0.78 1.93
C6 1.32 0.18 0.63
C7 2.19 0.02 1.86
Cl8 3.84 0.62 1.53
H9 -3.51 0.58 -2.07
H10 -2.94 -0.98 -2.68
H11 -2.14 0.51 -3.19
H12 1.28 1.23 0.32
H13 1.74 -0.36 -0.22
H14 2.27 -1.02 2.15
H15 1.80 0.59 2.70

Bonds of each atom but hydrogen, with their lengths:
C1: C2 1.45, H9 1.09, H10 1.09, H11 1.09
C2: C1 1.45, C3 1.21
C3: C2 1.21, C4 1.46
C4: C3 1.46, O5 1.21, C6 1.50
O5: C4 1.21
C6: C4 1.50, C7 1.52, H12 1.10, H13 1.09
C7: C6 1.52, Cl8 1.79, H14 1.08, H15 1.09
Cl8: C7 1.79

Double bond: C4=O5
Triple bond: C2#C3

SMILES: CC#CC(=O)CCCl

---

atom x y z
N1 -4.33 -4.07 -1.42
C2 -3.50 -3.43 -0.92
C3 -2.48 -2.63 -0.30
C4 -2.10 -2.88 1.02
C5 -1.11 -2.10 1.60
C6 -0.48 -1.09 0.89
C7 0.60 -0.24 1.52
C8 0.18 1.19 1.64
C9 0.57 2.23 0.88
C10 1.49 2.26 -0.24
C11 1.95 3.33 -0.96
C12 2.80 2.80 -1.97
C13 2.80 1.45 -1.80
O14 2.00 1.11 -0.75
C15 -0.87 -0.85 -0.44
C16 -1.85 -1.62 -1.03
H17 -2.59 -3.67 1.57
H18 -0.82 -2.30 2.62
H19 1.52 -0.33 0.94
H20 0.81 -0.63 2.52
H21 -0.54 1.41 2.41
H22 0.16 3.21 1.11
H23 1.71 4.36 -0.78
H24 3.35 3.34 -2.73
H25 3.27 0.64 -2.31
H26 -0.39 -0.06 -1.00
H27 -2.15 -1.43 -2.05

Bonds of each atom but hydrogen, with their lengths:
N1: C2 1.16
C2: N1 1.16, C3 1.44
C3: C2 1.44, C4 1.40, C16 1.40
C4: C3 1.40, C5 1.39, H17 1.08
C5: C4 1.39, C6 1.39, H18 1.08
C6: C5 1.39, C7 1.51, C15 1.41
C7: C6 1.51, C8 1.50, H19 1.09, H20 1.09
C8: C7 1.50, C9 1.35, H21 1.08
C9: C8 1.35, C10 1.45, H22 1.09
C10: C9 1.45, C11 1.37, O14 1.36
C11: C10 1.37, C12 1.42, H23 1.07
C12: C11 1.42, C13 1.36, H24 1.08
C13: C12 1.36, O14 1.36, H25 1.07
O14: C10 1.36, C13 1.36
C15: C6 1.41, C16 1.38, H26 1.08
C16: C3 1.40, C15 1.38, H27 1.08

Double bond: C8=C9
Triple bond: N1#C2
Aromatic bonds: C3:C4, C3:C16, C4:C5, C5:C6, C6:C15, C10:C11, C10:O14, C11:C12, C12:C13, C13:O14, C15:C16

C8=C9 Z: C7 and C10 on the same side

SMILES: N#Cc1ccc(C/C=C\c2ccco2)cc1

---

atom x y z
C1 -1.18 0.78 -2.09
C2 -0.41 0.36 -1.27
N3 0.46 -0.11 -0.33
C4 0.06 -0.18 1.00
C5 -1.33 0.29 1.31
O6 0.81 -0.61 1.86
C7 1.76 -0.53 -0.83
O8 2.00 -0.43 -1.99
O9 2.57 -0.99 0.09
H10 -1.85 1.15 -2.83
H11 -1.45 1.33 1.02
H12 -1.50 0.17 2.37
H13 -2.06 -0.29 0.74
H14 2.12 -0.95 0.97

Bonds of each atom but hydrogen, with their lengths:
C1: C2 1.20, H10 1.06
C2: C1 1.20, N3 1.36
N3: C2 1.36, C4 1.39, C7 1.45
C4: N3 1.39, C5 1.50, O6 1.22
C5: C4 1.50, H11 1.09, H12 1.08, H13 1.09
O6: C4 1.22
C7: N3 1.45, O8 1.19, O9 1.31
O8: C7 1.19
O9: C7 1.31, H14 0.99

Double bonds: C4=O6, C7=O8
Triple bond: C1#C2

SMILES: C#CN(C(C)=O)C(=O)O

---

atom x y z
C1 -0.73 0.87 -2.73
S2 0.14 1.90 -1.60
O3 1.05 2.71 -2.35
O4 -0.80 2.50 -0.73
N5 1.06 0.84 -0.71
C6 2.40 0.40 -1.03
O7 2.86 -0.54 -0.46
O8 3.05 1.10 -1.94
C9 0.36 0.07 0.28
C10 -0.01 0.68 1.47
C11 -0.70 -0.05 2.43
C12 -0.99 -1.38 2.16
N13 -1.72 -2.16 3.18
O14 -2.06 -1.59 4.20
O15 -1.94 -3.34 2.93
C16 -0.61 -2.01 0.99
C17 0.07 -1.27 0.03
H18 -0.01 0.37 -3.37
H19 -1.33 0.16 -2.16
H20 -1.37 1.53 -3.31
H21 2.52 1.87 -2.23
H22 0.23 1.72 1.64
H23 -1.01 0.39 3.36
H24 -0.85 -3.05 0.83
H25 0.39 -1.73 -0.89

Bonds of each atom but hydrogen, with their lengths:
C1: S2 1.76, H18 1.09, H19 1.09, H20 1.09
S2: C1 1.76, O3 1.43, O4 1.41, N5 1.66
O3: S2 1.43
O4: S2 1.41
N5: S2 1.66, C6 1.45, C9 1.44
C6: N5 1.45, O7 1.19, O8 1.32
O7: C6 1.19
O8: C6 1.32, H21 0.98
C9: N5 1.44, C10 1.39, C17 1.39
C10: C9 1.39, C11 1.39, H22 1.08
C11: C10 1.39, C12 1.39, H23 1.07
C12: C11 1.39, N13 1.48, C16 1.38
N13: C12 1.48, O14 1.22, O15 1.23
O14: N13 1.22
O15: N13 1.23
C16: C12 1.38, C17 1.39, H24 1.08
C17: C9 1.39, C16 1.39, H25 1.08

Double bonds: S2=O3, S2=O4, C6=O7, N13=O14
Aromatic bonds: C9:C10, C9:C17, C10:C11, C11:C12, C12:C16, C16:C17

SMILES: CS(=O)(=O)N(C(=O)O)c1ccc([N+](=O)[O-])cc1